Enthalpies of homolysis, computed (isolated molecules, 298.15 K, machine-learned potential, ±0.5 kcal/mol)

**CSC1CCN(F)C(=O)C1**

bond: radicals formed; enthalpy of homolysis (kcal/mol)
- C-H: CSC1[CH]CN(F)C(=O)C1 + hydrogen atom, [H]; 100.1
- C-H: CSC1C[CH]N(F)C(=O)C1 + hydrogen atom, [H]; 94.6
- C-H: CSC1[CH]C(=O)N(F)CC1 + hydrogen atom, [H]; 94.0
- C-H: [CH2]SC1CCN(F)C(=O)C1 + hydrogen atom, [H]; 94.0
- C-H: CS[C]1CCN(F)C(=O)C1 + hydrogen atom, [H]; 92.1
- C-S: methyl radical, [CH3] + O=C1CC([S])CCN1F; 74.5
- C-S: C[S] + O=C1C[CH]CCN1F; 71.8
- F-N: CSC1CC[N]C(=O)C1 + fluorine atom, [F]; 71.7

**CC(C)(C)CS(=O)(=O)NCC(N)=O**

- N-H: CC(C)(C)CS(=O)(=O)NCC([NH])=O + hydrogen atom, [H]; 113.4
- C-H: [CH2]C(C)(C)CS(=O)(=O)NCC(N)=O + hydrogen atom, [H]; 102.7
- C-N: CC(C)(C)CS(=O)(=O)NC[C]=O + amino radical, [NH2]; 101.0
- N-H: CC(C)(C)CS(=O)(=O)[N]CC(N)=O + hydrogen atom, [H]; 100.7
- C-H: CC(C)(C)[CH]S(=O)(=O)NCC(N)=O + hydrogen atom, [H]; 99.3
- C-C: tert-butyl radical, C[C](C)C + [CH2]S(=O)(=O)NCC(N)=O; 88.3
- C-H: CC(C)(C)CS(=O)(=O)N[CH]C(N)=O + hydrogen atom, [H]; 86.0
- C-N: CC(C)(C)CS([NH])(=O)=O + [CH2]C(N)=O; 85.8
- C-C: methyl radical, [CH3] + C[C](C)CS(=O)(=O)NCC(N)=O; 84.1
- C-C: [CH2]NS(=O)(=O)CC(C)(C)C + N[C]=O; 83.2
- C-S: [CH2]C(C)(C)C + NC(=O)CN[S](=O)=O; 74.2
- N-S: CC(C)(C)C[S](=O)=O + [NH]CC(N)=O; 72.1